**Bond dissociation enthalpies (calculated, gas phase, 298.15 K, ±0.6 kcal/mol)**

**O=C(NCC1CC1)c1cccc(F)c1**

| bond | radicals formed | bond dissociation enthalpy (kcal/mol) |
| --- | --- | --- |
| C-H | O=C(N[CH]C1CC1)c1cccc(F)c1 + [H] | 91.9 |
| C-C | [CH2]NC(=O)c1cccc(F)c1 + [CH]1CC1 | 92.3 |
| C-N | [NH]C(=O)c1cccc(F)c1 + [CH2]C1CC1 | 92.3 |
| C-N | O=[C]c1cccc(F)c1 + [NH]CC1CC1 | 96.7 |
| C-C | O=[C]NCC1CC1 + Fc1c[c]ccc1 | 100.8 |
| N-H | O=C([N]CC1CC1)c1cccc(F)c1 + [H] | 106.0 |
| C-H | O=C(NC[C]1CC1)c1cccc(F)c1 + [H] | 106.6 |
| C-H | O=C(NCC1[CH]C1)c1cccc(F)c1 + [H] | 108.7 |
| C-H | O=C(NCC1CC1)c1[c]ccc(F)c1 + [H] | 111.6 |
| C-H | O=C(NCC1CC1)c1c[c]cc(F)c1 + [H] | 113.1 |
| C-H | O=C(NCC1CC1)c1[c]c(F)ccc1 + [H] | 113.5 |
| C-H | O=C(NCC1CC1)c1cc[c]c(F)c1 + [H] | 115.4 |
| C-F | O=C(NCC1CC1)c1c[c]ccc1 + [F] | 126.4 |

**O=Cc1cc(C=O)c(Cc2ccccc2)o1**

| bond | radicals formed | bond dissociation enthalpy (kcal/mol) |
| --- | --- | --- |
| C-H | O=Cc1cc(C=O)c([CH]c2ccccc2)o1 + [H] | 77.3 |
| C-C | [CH2]c1oc(C=O)cc1C=O + [c]1ccccc1 | 86.1 |
| C-H | O=[C]c1cc(C=O)oc1Cc1ccccc1 + [H] | 90.8 |
| C-H | O=[C]c1cc(C=O)c(Cc2ccccc2)o1 + [H] | 91.2 |
| C-C | O=Cc1[c]oc(C=O)c1 + [CH2]c1ccccc1 | 102.0 |
| C-C | O=Cc1c[c]c(Cc2ccccc2)o1 + [CH]=O | 106.2 |
| C-C | [CH]=O + O=Cc1c[c]oc1Cc1ccccc1 | 106.5 |
| C-H | O=Cc1cc(C=O)c(Cc2c[c]ccc2)o1 + [H] | 112.7 |
| C-H | O=Cc1cc(C=O)c(Cc2[c]cccc2)o1 + [H] | 112.8 |
| C-H | O=Cc1cc(C=O)c(Cc2cc[c]cc2)o1 + [H] | 112.9 |
| C-H | O=Cc1[c]c(C=O)c(Cc2ccccc2)o1 + [H] | 120.8 |

**C=C(C)C=CC1CC1NC(C)=O**

| bond | radicals formed | bond dissociation enthalpy (kcal/mol) |
| --- | --- | --- |
| C-C | C=C(C)C=CC1CC1N[C]=O + [CH3] | 88.4 |
| C-N | C=C(C)C=CC1CC1[NH] + C[C]=O | 90.3 |
| C-H | [CH2]C(=C)C=CC1CC1NC(C)=O + [H] | 90.6 |
| C-H | C=C(C)C=C[C]1CC1NC(C)=O + [H] | 91.4 |
| C-C | C=[C]C=CC1CC1NC(C)=O + [CH3] | 93.1 |
| C-H | [CH2]C(=O)NC1CC1C=CC(=C)C + [H] | 98.3 |
| C-H | C=C(C)C=CC1C[C]1NC(C)=O + [H] | 99.3 |
| N-H | C=C(C)C=CC1CC1[N]C(C)=O + [H] | 101.0 |
| C-N | C=C(C)C=CC1[CH]C1 + CC([NH])=O | 104.0 |
| C-H | C=C(C)C=[C]C1CC1NC(C)=O + [H] | 107.7 |
| C-H | C=C(C)C=CC1[CH]C1NC(C)=O + [H] | 108.2 |
| C-H | C=C(C)[C]=CC1CC1NC(C)=O + [H] | 109.0 |
| C-C | [CH]=CC(=C)C + CC(=O)NC1[CH]C1 | 111.9 |
| C-H | [CH]=C(C)C=CC1CC1NC(C)=O + [H] | 112.5 |
| C-C | C=[C]C + [CH]=CC1CC1NC(C)=O | 114.2 |